Enthalpies of isomers, calculated (gas phase, 298.15 K)

C8H6Br2O (±0.5 kcal/mol)

| isomer | relative enthalpy (kcal/mol) |
| --- | --- |
| CC(=O)c1c(Br)cccc1Br | 2.0 |
| O=C(CBr)c1cccc(Br)c1 | 0.0 |

C4H6F3NO3S (±0.5 kcal/mol)

| isomer | relative enthalpy (kcal/mol) |
| --- | --- |
| C[S@@](=O)C/C(=N\O)OC(F)(F)F | 56.5 |
| CS[C@@H](NOC(F)(F)F)C(=O)O | 24.4 |
| CS(=O)(=O)[C@@H](CC(F)(F)F)N=O | 59.9 |
| CS(=O)(=O)/C=N/COC(F)(F)F | 27.2 |
| C[S@@](=O)[C@H](NC(F)(F)F)C(=O)O | 0.0 |
| C[S@@](=O)[C@@H](COC(F)(F)F)N=O | 75.8 |

C9H10ClNO4S (±0.3 kcal/mol)

| isomer | relative enthalpy (kcal/mol) |
| --- | --- |
| O/N=C/CCO[C@@H]1Oc2scc(Cl)c2[C@H]1O | 0.1 |
| O/N=C/CCO[C@@H]1Oc2scc(Cl)c2[C@@H]1O | 1.3 |
| O/N=C\CCO[C@@H]1Oc2scc(Cl)c2[C@H]1O | 0.0 |
| O/N=C\CCO[C@@H]1Oc2scc(Cl)c2[C@@H]1O | 1.2 |

C10H13N3O3S (±0.3 kcal/mol)

| isomer | relative enthalpy (kcal/mol) |
| --- | --- |
| CC(=O)Nc1cc(S(=O)(=O)[C@@H]2C[C@H]2N)ccn1 | 0.0 |
| CC(=O)Nc1cc(S(=O)(=O)[C@@H]2C[C@@H]2N)ccn1 | 1.8 |

C8H12O4 (±0.2 kcal/mol)

| isomer | relative enthalpy (kcal/mol) |
| --- | --- |
| COC(=O)C/C=C/CC(=O)OC | 0.0 |
| COC(=O)C/C=C\CC(=O)OC | 0.5 |

C12H10F4O2 (±0.3 kcal/mol)

| isomer | relative enthalpy (kcal/mol) |
| --- | --- |
| O=C1[C@@H](OC(F)(F)F)CC[C@@H]1c1ccc(F)cc1 | 0.0 |
| O=C1[C@@H](OC(F)(F)F)CC[C@H]1c1ccc(F)cc1 | 0.6 |

C5H9FO3S (±0.5 kcal/mol)

| isomer | relative enthalpy (kcal/mol) |
| --- | --- |
| CSCOC(=O)OCCF | 0.0 |
| CS(=O)(=O)[C@@H]1C[C@@H](F)CO1 | 11.8 |

C8H19NP2 (±0.2 kcal/mol)

| isomer | relative enthalpy (kcal/mol) |
| --- | --- |
| CN(/C=C/P(C)C)CP(C)C | 0.0 |
| CN(/C=C\P(C)C)CP(C)C | 3.6 |